Enthalpies of isomers (computed, isolated molecules, 298.15 K, from a machine-learned potential, ±0.2 kcal/mol)

**C7H14N2O**

isomer	relative enthalpy (kcal/mol)
CC(C)C/N=C/CC(N)=O	0.0
CC(C)C/N=C\CC(N)=O	5.3

**C7H12N2O**

isomer	relative enthalpy (kcal/mol)
N#C[C@H]1C[C@@H](CO)CCN1	1.3
N#C[C@H]1C[C@H](CO)CCN1	0.0